**Heats of reaction, computed (gas phase, 298.15 K, ±0.03 eV)**

reaction: reaction enthalpy (eV); ΔG (eV)
CSN1CCC(S)C1 + ClCl (chlorine) → CSN1CC(S)C(Cl)C1 + Cl (hydrogen chloride): -1.395; -1.323
CSN1CCC(S)C1 + ClCl (chlorine) → CSN1CCC(S)C1Cl + Cl (hydrogen chloride): -1.614; -1.570
Cc1ccc(C(CCc2ccccc2)N=O)cc1 + ClCl (chlorine) → O=NC(CCc1ccccc1)c1ccc(CCl)cc1 + Cl (hydrogen chloride): -1.181; -1.127
Cc1ccc(C(CCc2ccccc2)N=O)cc1 + ClCl (chlorine) → Cc1ccc(C(N=O)C(Cl)Cc2ccccc2)cc1 + Cl (hydrogen chloride): -1.260; -1.213
Cc1ccc(C(CCc2ccccc2)N=O)cc1 + C (methane) → CCc1ccccc1 (ethylbenzene) + Cc1ccc(C(C)N=O)cc1: 0.180; 0.026
Cc1ccc(C(CCc2ccccc2)N=O)cc1 + ClCl (chlorine) → Cc1ccc(C(CCc2ccccc2)N=O)cc1Cl + Cl (hydrogen chloride): -1.308; -1.247
Cc1ccc(C(CCc2ccccc2)N=O)cc1 + O[N+](=O)[O-] (nitric acid) → Cc1ccc(C(CCc2ccccc2)N=O)c([N+](=O)[O-])c1 + O (water): -1.163; -1.075
Cc1ccc(C(CCc2ccccc2)N=O)cc1 + C (methane) → Cc1ccc(C)cc1 + O=NCCCc1ccccc1: 0.243; 0.097
Cc1ccc(C(CCc2ccccc2)N=O)cc1 + O[N+](=O)[O-] (nitric acid) → Cc1ccc(C(CCc2ccccc2)N=O)cc1[N+](=O)[O-] + O (water): -1.264; -1.133
Cc1ccc(C(CCc2ccccc2)N=O)cc1 + ClCl (chlorine) → Cc1ccc(C(CCc2ccccc2)N=O)c(Cl)c1 + Cl (hydrogen chloride): -1.234; -1.193
CC(=O)Nc1cccc(C(=O)NCN(C)C)c1 + O[N+](=O)[O-] (nitric acid) → CC(=O)Nc1cc(C(=O)NCN(C)C)ccc1[N+](=O)[O-] + O (water): -1.307; -1.221
CC(=O)Nc1cccc(C(=O)NCN(C)C)c1 + O (water) → CC(=O)O (acetic acid) + CN(C)CNC(=O)c1cccc(N)c1: 0.069; 0.003
CC(=O)Nc1cccc(C(=O)NCN(C)C)c1 + C (methane) → CC(=O)Nc1cccc(C)c1 + CN(C)CNC=O: 0.428; 0.257
CC(=O)Nc1cccc(C(=O)NCN(C)C)c1 + ClCl (chlorine) → CC(=O)Nc1ccc(Cl)c(C(=O)NCN(C)C)c1 + Cl (hydrogen chloride): -1.136; -1.113
CC(=O)Nc1cccc(C(=O)NCN(C)C)c1 + ClCl (chlorine) → CC(=O)Nc1cccc(C(=O)NCN(C)CCl)c1 + Cl (hydrogen chloride): -1.419; -1.391
CC(=O)Nc1cccc(C(=O)NCN(C)C)c1 + ClCl (chlorine) → CC(=O)Nc1cccc(C(=O)NCN(C)C)c1Cl + Cl (hydrogen chloride): -1.120; -1.089
CC(=O)Nc1cccc(C(=O)NCN(C)C)c1 + O (water) → CC(=O)Nc1cccc(C(=O)O)c1 + CN(C)CN: 0.254; 0.168
CC(=O)Nc1cccc(C(=O)NCN(C)C)c1 + O[N+](=O)[O-] (nitric acid) → CC(=O)Nc1cc(C(=O)NCN(C)C)cc([N+](=O)[O-])c1 + O (water): -1.269; -1.205
O=C(NCBr)NC[N+](=O)[O-] + O (water) → NCBr + O=C(O)NC[N+](=O)[O-]: 0.029; -0.044
O=C(NCBr)NC[N+](=O)[O-] + ClCl (chlorine) → O=C(NCBr)NC(Cl)[N+](=O)[O-] + Cl (hydrogen chloride): -1.005; -0.963
O=C(NCBr)NC[N+](=O)[O-] + O (water) → NC[N+](=O)[O-] + O=C(O)NCBr: 0.113; 0.030
O=C(NCBr)NC[N+](=O)[O-] + 3 [H][H] (hydrogen) → NCNC(=O)NCBr + 2 O (water): -4.624; -4.469
O=C(NCBr)NC[N+](=O)[O-] + ClCl (chlorine) → O=C(NC[N+](=O)[O-])NC(Cl)Br + Cl (hydrogen chloride): -1.062; -1.032
O=C(NCBr)NC[N+](=O)[O-] + Cl (hydrogen chloride) → O=C(NCCl)NC[N+](=O)[O-] + Br (hydrogen bromide): 0.111; 0.119
O=C(NCBr)NC[N+](=O)[O-] + N (ammonia) → NCNC(=O)NC[N+](=O)[O-] + Br (hydrogen bromide): 0.053; 0.092
CC#CC(=C=O)C[N+](=O)[O-] + 3 [H][H] (hydrogen) → CC#CC(=C=O)CN + 2 O (water): -4.606; -4.466
CC#CC(=C=O)C[N+](=O)[O-] + C (methane) → CC#CC + O=C=CC[N+](=O)[O-]: 0.150; 0.098
CC#CC(=C=O)C[N+](=O)[O-] + [H][H] (hydrogen) → CC=CC(=C=O)C[N+](=O)[O-]: -1.808; -1.375
CC#CC(=C=O)C[N+](=O)[O-] + C (methane) → CC#CC=C=O + CC[N+](=O)[O-]: 0.038; -0.056
CC#CC(=C=O)C[N+](=O)[O-] + ClCl (chlorine) → CC#CC(=C=O)C(Cl)[N+](=O)[O-] + Cl (hydrogen chloride): -1.027; -0.995
CC#CC(=C=O)C[N+](=O)[O-] + ClCl (chlorine) → O=C=C(C#CCCl)C[N+](=O)[O-] + Cl (hydrogen chloride): -1.037; -0.995
NC(=O)CC(=O)C=CCF + C#N (hydrogen cyanide) → N#CC(O)(C=CCF)CC(N)=O: -0.447; 0.048
NC(=O)CC(=O)C=CCF + C=CC=C (1,3-butadiene) → NC(=O)CC(=O)C1CC=CCC1CF: -1.690; -1.012
NC(=O)CC(=O)C=CCF + CN (methylamine) → CN=C(C=CCF)CC(N)=O + O (water): -0.037; 0.005
NC(=O)CC(=O)C=CCF + Br (hydrogen bromide) → NC(=O)CC(=O)C(Br)CCF: -0.652; -0.166
NC(=O)CC(=O)C=CCF + O (water) → NC(=O)CC(=O)C(O)CCF: -0.505; 0.059
NC(=O)CC(=O)C=CCF + Cl (hydrogen chloride) → NC(=O)CC(=O)C(Cl)CCF: -0.519; -0.043
NC(=O)CC(=O)C=CCF + C (methane) → C=CCF + CC(=O)CC(N)=O: 0.225; 0.121
NC(=O)CC(=O)C=CCF + Br (hydrogen bromide) → NC(=O)CC(=O)CC(Br)CF: -0.659; -0.177